## Conformers, calculated (gas phase, atoms numbered as in the SMILES, hydrogens last, machine-learned potential, ±0.4 kJ/mol)

### N#C[C@H]1CCC[C@@H](N)O1

conformer	shape	relative energy (kJ/mol)
1	C6-C7-N8-H18 179°; C2 on C3 equatorial; N8 on C7 equatorial	0.00
2	C6-C7-N8-H18 -52°; C2 on C3 equatorial; N8 on C7 equatorial	16.30
3	C6-C7-N8-H18 40°; C2 on C3 equatorial; N8 on C7 equatorial	19.69
4	C6-C7-N8-H18 -180°	21.02
5	C6-C7-N8-H18 57°	25.88

### C=C(/C=C\O)c1ccco1

conformer	shape	relative energy (kJ/mol)
1	C1-C2-C3-C4 -47°; C3-C4-O5-H15 -2°; C1-C2-C6-C7 172°	0.00
2	C1-C2-C3-C4 143°; C3-C4-O5-H15 6°; C1-C2-C6-C7 157°	2.84
3	C1-C2-C3-C4 40°; C3-C4-O5-H15 4°; C1-C2-C6-C7 21°	7.51
4	C1-C2-C3-C4 -12°; C3-C4-O5-H15 -176°; C1-C2-C6-C7 173°	12.34
5	C1-C2-C3-C4 139°; C3-C4-O5-H15 -175°; C1-C2-C6-C7 165°	20.15

### N#CCC(=O)/C=C\[C@H](O)CN

conformer	shape	relative energy (kJ/mol)
1	C2-C3-C4-O5 -137°; C3-C4-C6-C7 165°; C6-C7-C8-O9 -157°; C7-C8-O9-H17 -160°; C7-C8-C10-N11 173°; hydrogen bond O9-H···N11 2.16 Å	0.00
2	C2-C3-C4-O5 144°; C3-C4-C6-C7 171°; C6-C7-C8-O9 -157°; C7-C8-O9-H17 -160°; C7-C8-C10-N11 173°; hydrogen bond O9-H···N11 2.16 Å	1.20
3	C2-C3-C4-O5 -142°; C3-C4-C6-C7 -165°; C6-C7-C8-O9 -72°; C7-C8-O9-H17 70°; C7-C8-C10-N11 60°; hydrogen bond O9-H···O5 1.99 Å	4.38
4	C2-C3-C4-O5 -135°; C3-C4-C6-C7 167°; C6-C7-C8-O9 -155°; C7-C8-O9-H17 -87°; C7-C8-C10-N11 69°; hydrogen bond O9-H···N11 2.14 Å	4.75

### C#C[C@H](NO)[C@H]1CCCCS1

conformer	shape	relative energy (kJ/mol)
1	C2-C3-N4-O5 148°; C3-N4-O5-H15 104°; C2-C3-C6-C7 62°; C3 on C6 equatorial	0.00
2	C2-C3-N4-O5 171°; C3-N4-O5-H15 113°; C2-C3-C6-C7 -51°; C3 on C6 equatorial	0.11
3	C2-C3-N4-O5 74°; C3-N4-O5-H15 -114°; C2-C3-C6-C7 65°; C3 on C6 equatorial	0.25
4	C2-C3-N4-O5 -75°; C3-N4-O5-H15 112°; C2-C3-C6-C7 173°; C3 on C6 equatorial	5.32
5	C2-C3-N4-O5 62°; C3-N4-O5-H15 123°; C2-C3-C6-C7 66°; C3 on C6 equatorial	5.98